Geometry and vibrations, calculated (gas phase, Å, at the energy minimum)

O=[N+]([O-])c1ccc(CSCCO)cc1, C9H11NO3S:

Harmonic vibrations (cm^-1): 21, 35, 48, 58, 84, 132, 172, 226, 238, 304, 328, 354, 399, 418, 434, 490, 503, 529, 635, 640, 670, 701, 731, 777, 817, 829, 851, 868, 873, 904, 952, 985, 997, 1035, 1051, 1109, 1118, 1134, 1171, 1197, 1203, 1223, 1230, 1274, 1317, 1333, 1348, 1375, 1386, 1431, 1445, 1456, 1476, 1522, 1534, 1586, 1649, 1656, 3002, 3055, 3063, 3093, 3115, 3118, 3184, 3191, 3234, 3234, 3764
Zero-point energy: 5.289 eV
Entropy at 298.15 K (vibrations below 60 cm^-1 counted as 60): 492.2 J/(mol K)
Rotational constants (GHz): 1.481, 0.264, 0.244

25
O=[N+]([O-])c1ccc(CSCCO)cc1
O -1.61 -1.61 -4.21
N -0.70 -0.80 -4.07
O -0.23 -0.12 -4.96
C -0.14 -0.64 -2.72
C 0.89 0.26 -2.52
C 1.42 0.40 -1.25
C 0.92 -0.35 -0.19
C 1.49 -0.19 1.19
S 1.19 1.45 1.90
C -0.62 1.48 1.90
C -1.23 0.51 2.91
O -0.77 0.75 4.22
C -0.12 -1.25 -0.42
C -0.66 -1.41 -1.69
H 1.26 0.83 -3.36
H 2.21 1.11 -1.07
H 1.11 -0.96 1.86
H 2.58 -0.27 1.17
H -0.88 2.50 2.17
H -0.99 1.28 0.90
H -1.02 -0.52 2.60
H -2.31 0.64 2.92
H 0.18 0.85 4.17
H -0.51 -1.84 0.40
H -1.47 -2.10 -1.88

CSC[C@@](O)(C#N)C=O, C5H7NO2S:

Harmonic vibrations (cm^-1): 36, 96, 106, 122, 158, 191, 209, 259, 300, 352, 421, 464, 499, 559, 624, 721, 793, 812, 859, 935, 981, 1000, 1050, 1098, 1154, 1290, 1297, 1361, 1377, 1428, 1451, 1472, 1493, 1786, 2276, 3012, 3057, 3063, 3122, 3146, 3176, 3687
Zero-point energy: 3.180 eV
Entropy at 298.15 K (vibrations below 60 cm^-1 counted as 60): 421.3 J/(mol K)
Rotational constants (GHz): 2.123, 0.965, 0.847

16
CSC[C@@](O)(C#N)C=O
C 2.06 -0.85 1.13
S 1.80 0.54 0.01
C 0.11 1.02 0.41
C -0.95 0.16 -0.29
O -0.98 -1.13 0.25
C -2.27 0.83 -0.15
N -3.27 1.39 -0.07
C -0.66 0.07 -1.79
O -0.67 -0.99 -2.35
H 1.43 -1.69 0.87
H 1.87 -0.54 2.16
H 3.10 -1.12 1.03
H -0.06 0.97 1.49
H -0.00 2.05 0.09
H -1.05 -1.73 -0.50
H -0.46 1.02 -2.31

CO[C@@]1([Si](C)(C)C)CCN(C)[C@@H](Cl)[C@@H](O)C1, C11H24ClNO2Si:

Harmonic vibrations (cm^-1): 39, 59, 62, 104, 133, 142, 145, 157, 164, 178, 187, 194, 199, 209, 219, 227, 231, 236, 265, 280, 291, 309, 328, 344, 367, 373, 410, 438, 467, 507, 527, 548, 627, 665, 682, 696, 702, 723, 763, 770, 796, 844, 864, 866, 877, 910, 948, 980, 1023, 1026, 1084, 1095, 1101, 1121, 1138, 1151, 1174, 1177, 1197, 1214, 1227, 1254, 1266, 1275, 1284, 1287, 1293, 1306, 1329, 1364, 1383, 1390, 1403, 1423, 1443, 1456, 1462, 1464, 1464, 1471, 1473, 1474, 1480, 1481, 1496, 1501, 1504, 1514, 1517, 1525, 3004, 3008, 3022, 3022, 3028, 3030, 3031, 3051, 3066, 3078, 3082, 3091, 3096, 3096, 3101, 3107, 3109, 3110, 3120, 3127, 3129, 3135, 3140, 3779
Zero-point energy: 9.381 eV
Entropy at 298.15 K (vibrations below 60 cm^-1 counted as 60): 603.8 J/(mol K)
Rotational constants (GHz): 0.650, 0.289, 0.273

40
CO[C@@]1([Si](C)(C)C)CCN(C)[C@@H](Cl)[C@@H](O)C1
C 2.27 1.83 0.61
O 1.61 1.41 -0.57
C 0.53 0.46 -0.43
Si 0.29 -0.03 -2.26
C 1.83 -0.94 -2.82
C 0.05 1.52 -3.27
C -1.20 -1.15 -2.48
C 0.96 -0.77 0.39
C 0.73 -0.74 1.90
N -0.62 -1.18 2.27
C -0.66 -1.82 3.58
C -1.66 -0.29 2.05
Cl -1.60 1.22 3.23
C -1.82 0.28 0.64
O -3.06 0.95 0.57
C -0.69 1.18 0.16
H 1.58 2.26 1.34
H 2.82 1.02 1.08
H 2.97 2.60 0.31
H 1.77 -1.18 -3.88
H 1.97 -1.87 -2.27
H 2.71 -0.32 -2.66
H 0.89 2.20 -3.13
H -0.01 1.27 -4.33
H -0.86 2.04 -3.00
H -1.16 -2.03 -1.84
H -2.13 -0.62 -2.28
H -1.23 -1.50 -3.51
H 2.03 -0.92 0.20
H 0.46 -1.66 0.01
H 1.41 -1.45 2.36
H 0.94 0.24 2.33
H -0.01 -2.69 3.57
H -0.35 -1.13 4.37
H -1.68 -2.15 3.78
H -2.61 -0.74 2.35
H -1.93 -0.59 -0.01
H -3.04 1.66 1.23
H -1.11 1.83 -0.60
H -0.38 1.82 0.98

CO[C@@]1([Si](C)(C)C)CCN(C)[C@H](Cl)[C@@H](O)C1, C11H24ClNO2Si:

Harmonic vibrations (cm^-1): 44, 52, 72, 99, 112, 129, 137, 141, 156, 173, 185, 193, 199, 204, 218, 228, 233, 245, 261, 279, 289, 324, 325, 352, 362, 398, 450, 481, 487, 516, 557, 615, 646, 662, 686, 694, 700, 744, 764, 768, 797, 854, 861, 862, 869, 884, 918, 963, 991, 1039, 1071, 1088, 1114, 1130, 1147, 1151, 1165, 1183, 1201, 1205, 1239, 1256, 1268, 1291, 1293, 1300, 1314, 1321, 1369, 1376, 1393, 1399, 1408, 1439, 1456, 1459, 1460, 1464, 1468, 1469, 1471, 1477, 1480, 1495, 1496, 1497, 1508, 1512, 1515, 1525, 3002, 3016, 3022, 3026, 3029, 3031, 3034, 3049, 3060, 3082, 3086, 3092, 3094, 3095, 3103, 3105, 3111, 3116, 3121, 3124, 3134, 3136, 3139, 3709
Zero-point energy: 9.398 eV
Entropy at 298.15 K (vibrations below 60 cm^-1 counted as 60): 604.2 J/(mol K)
Rotational constants (GHz): 0.646, 0.299, 0.276

40
CO[C@@]1([Si](C)(C)C)CCN(C)[C@H](Cl)[C@@H](O)C1
C 2.74 -1.33 -0.51
O 1.34 -1.52 -0.49
C 0.51 -0.34 -0.31
Si 0.84 1.01 -1.64
C 1.04 0.18 -3.31
C -0.65 2.14 -1.69
C 2.32 2.08 -1.24
C -0.91 -0.90 -0.53
C -2.02 -0.33 0.33
N -2.10 -0.97 1.64
C -3.46 -1.11 2.13
C -1.20 -0.55 2.61
Cl -1.54 1.24 3.19
C 0.29 -0.58 2.28
O 0.71 -1.92 2.19
C 0.72 0.27 1.08
H 3.18 -2.32 -0.62
H 3.05 -0.72 -1.36
H 3.11 -0.88 0.41
H 1.92 -0.46 -3.34
H 0.18 -0.43 -3.55
H 1.15 0.93 -4.09
H -0.48 2.93 -2.44
H -1.57 1.62 -1.97
H -0.82 2.64 -0.73
H 2.41 2.87 -1.99
H 3.26 1.53 -1.22
H 2.20 2.57 -0.27
H -0.87 -1.97 -0.33
H -1.19 -0.80 -1.58
H -2.97 -0.53 -0.17
H -1.95 0.76 0.44
H -3.95 -0.14 2.28
H -3.45 -1.64 3.08
H -4.04 -1.69 1.42
H -1.37 -1.10 3.53
H 0.77 -0.15 3.16
H 0.84 -2.13 1.26
H 1.78 0.50 1.20
H 0.20 1.23 1.14

CO[C@@]1([Si](C)(C)C)CCN(C)[C@H](Cl)[C@H](O)C1, C11H24ClNO2Si:

Harmonic vibrations (cm^-1): 41, 56, 65, 116, 128, 142, 144, 158, 168, 179, 187, 190, 202, 204, 216, 219, 232, 243, 260, 280, 292, 312, 327, 344, 363, 382, 409, 423, 459, 492, 532, 566, 630, 668, 682, 696, 703, 719, 763, 768, 804, 846, 863, 865, 873, 904, 941, 977, 1009, 1055, 1078, 1089, 1107, 1121, 1142, 1149, 1172, 1179, 1202, 1214, 1225, 1248, 1268, 1272, 1284, 1287, 1294, 1312, 1334, 1366, 1377, 1385, 1410, 1424, 1443, 1456, 1462, 1464, 1466, 1471, 1473, 1476, 1480, 1485, 1495, 1496, 1508, 1512, 1520, 1525, 3005, 3008, 3020, 3022, 3029, 3030, 3037, 3041, 3067, 3077, 3085, 3095, 3096, 3097, 3101, 3106, 3109, 3110, 3121, 3126, 3130, 3135, 3139, 3776
Zero-point energy: 9.382 eV
Entropy at 298.15 K (vibrations below 60 cm^-1 counted as 60): 603.2 J/(mol K)
Rotational constants (GHz): 0.595, 0.306, 0.289

40
CO[C@@]1([Si](C)(C)C)CCN(C)[C@H](Cl)[C@H](O)C1
C 2.61 0.06 -1.63
O 1.54 0.95 -1.41
C 0.48 0.51 -0.53
Si -0.41 2.17 -0.21
C -0.84 2.94 -1.86
C 0.76 3.27 0.73
C -1.98 1.92 0.79
C -0.39 -0.51 -1.27
C -1.35 -1.32 -0.40
N -0.76 -2.55 0.12
C -1.74 -3.60 0.33
C 0.16 -2.44 1.15
Cl -0.65 -1.88 2.80
C 1.36 -1.51 0.93
O 2.29 -1.73 1.98
C 1.03 -0.02 0.81
H 3.18 -0.12 -0.72
H 2.28 -0.90 -2.04
H 3.26 0.54 -2.36
H -1.56 2.34 -2.42
H 0.06 3.05 -2.47
H -1.28 3.93 -1.71
H 0.33 4.26 0.88
H 0.99 2.86 1.72
H 1.70 3.39 0.19
H -2.38 2.90 1.06
H -1.80 1.37 1.71
H -2.75 1.40 0.22
H 0.24 -1.22 -1.81
H -0.97 0.02 -2.03
H -1.76 -0.73 0.42
H -2.20 -1.63 -1.02
H -1.24 -4.50 0.68
H -2.24 -3.82 -0.61
H -2.49 -3.31 1.08
H 0.53 -3.42 1.44
H 1.85 -1.88 0.03
H 1.83 -1.53 2.80
H 1.95 0.52 1.02
H 0.34 0.22 1.62